Conformers of COC(=O)[C@@H]1OCCC[C@H]1O[C@@]1(CCO)CCC[C@H](C(=O)O)CC1, computed (isolated molecules, atoms numbered as in the SMILES, hydrogens last, from a machine-learned potential, ±0.1 kcal/mol)

conformer  shape                                                                                                                                                                          ΔE (kcal/mol)
1          C1-O2-C3-O4 3°; O2-C3-C5-O6 46°; C9-C10-O11-C12 -110°; C10-O11-C12-C13 72°; O11-C12-C13-C14 68°; C3 on C5 equatorial; O11 on C10 equatorial; hydrogen bond O15-H···O11 2.05 Å  0.00
2          C1-O2-C3-O4 -1°; O2-C3-C5-O6 -177°; C9-C10-O11-C12 -124°; C10-O11-C12-C13 -75°; O11-C12-C13-C14 -66°; C3 on C5 axial; O11 on C10 axial; hydrogen bond O15-H···O11 2.12 Å       3.48
3          C1-O2-C3-O4 0°; O2-C3-C5-O6 -13°; C9-C10-O11-C12 -131°; C10-O11-C12-C13 178°; O11-C12-C13-C14 60°; C3 on C5 axial; O11 on C10 axial                                            4.61
4          C1-O2-C3-O4 -2°; O2-C3-C5-O6 -104°; C9-C10-O11-C12 -96°; C10-O11-C12-C13 68°; O11-C12-C13-C14 59°; C3 on C5 equatorial; O11 on C10 equatorial                                  5.24
5          C1-O2-C3-O4 0°; O2-C3-C5-O6 -16°; C9-C10-O11-C12 -119°; C10-O11-C12-C13 64°; O11-C12-C13-C14 65°; C3 on C5 axial; O11 on C10 axial                                             5.63